**Isomers, calculated (gas phase, 298.15 K)**

C8H14FNO2 (±0.2 kcal/mol)

isomer	enthalpy above the lowest of these (kcal/mol)
CO[C@@H]1[C@@H](NC(C)=O)C[C@]1(C)F	2.4
CO[C@@H]1[C@H](NC(C)=O)C[C@]1(C)F	2.0
CO[C@@H]1[C@H](NC(C)=O)C[C@@]1(C)F	0.8
CO[C@@H]1[C@@H](NC(C)=O)C[C@@]1(C)F	0.0

C16H13NO2S (±0.9 kcal/mol)

isomer	enthalpy above the lowest of these (kcal/mol)
COc1csc(CC(=O)c2cccc3ccncc23)c1	19.5
O=S(=O)(Nc1ccccc1)c1cccc2ccccc12	1.4
O=S(=O)(Nc1cccc2ccccc12)c1ccccc1	0.2
O=S(=O)(Nc1ccc2ccccc2c1)c1ccccc1	0.0